Calculated conformers (gas phase, atoms numbered as in the SMILES, hydrogens last, from a machine-learned potential, ±0.4 kJ/mol)

C=CC/C(=C\C(F)(F)F)C1CC1

conformer: shape, ΔE (kJ/mol)
- 1: C1-C2-C3-C4 -114°; C2-C3-C4-C5 -104°; C4-C5-C6-F7 -65°; C3-C4-C10-C11 162°, 0.0
- 2: C1-C2-C3-C4 -117°; C2-C3-C4-C5 -104°; C4-C5-C6-F7 -69°; C3-C4-C10-C11 -165°, 1.9
- 3: C1-C2-C3-C4 -118°; C2-C3-C4-C5 113°; C4-C5-C6-F7 -55°; C3-C4-C10-C11 165°, 3.3
- 4: C1-C2-C3-C4 114°; C2-C3-C4-C5 -115°; C4-C5-C6-F7 178°; C3-C4-C10-C11 153°, 4.4

C#C[C@H]1C[C@@H](Br)C[C@H]1C(F)(F)F

- 1: C7-C8-C9-F10 66°, 0.0
- 2: C7-C8-C9-F10 49°, 3.0

CC(C)(C)CNC(=O)CCCl

- 1: C1-C2-C5-N6 -179°; C2-C5-N6-C7 -99°; C5-N6-C7-O8 -2°; N6-C7-C9-C10 -125°; C7-C9-C10-Cl11 69°, 0.0
- 2: C1-C2-C5-N6 179°; C2-C5-N6-C7 -103°; C5-N6-C7-O8 4°; N6-C7-C9-C10 129°; C7-C9-C10-Cl11 -69°, 2.9
- 3: C1-C2-C5-N6 -180°; C2-C5-N6-C7 103°; C5-N6-C7-O8 -1°; N6-C7-C9-C10 172°; C7-C9-C10-Cl11 179°, 4.7